Relaxed molecules: calculated positions (Å); atoms in the order of the SMILES, hydrogens last

atom x y z
C1 -3.40 -1.81 -1.04
C2 -2.56 -0.77 -0.98
C3 -1.41 -0.71 -0.03
S4 -1.85 0.58 1.21
C5 -0.36 0.71 2.10
C6 -0.28 1.03 3.40
C7 -1.46 1.22 4.28
F8 -1.19 0.69 5.51
F9 -1.72 2.54 4.48
C10 -0.10 -0.41 -0.72
C11 0.10 0.77 -1.43
C12 1.30 1.01 -2.07
C13 2.35 0.09 -2.00
C14 3.65 0.36 -2.71
C15 2.16 -1.08 -1.28
C16 0.94 -1.33 -0.64
H17 -3.28 -2.66 -0.39
H18 -4.22 -1.82 -1.75
H19 -2.69 0.08 -1.64
H20 -1.33 -1.65 0.51
H21 0.55 0.58 1.52
H22 0.69 1.17 3.86
H23 -2.36 0.75 3.90
H24 -0.69 1.51 -1.48
H25 1.44 1.93 -2.62
H26 3.60 0.02 -3.75
H27 4.48 -0.17 -2.23
H28 3.88 1.42 -2.72
H29 2.96 -1.80 -1.20
H30 0.81 -2.24 -0.08

Bonds of each atom but hydrogen, with their lengths:
C1: C2 1.34, H17 1.08, H18 1.08
C2: C1 1.34, C3 1.49, H19 1.08
C3: C2 1.49, S4 1.84, C10 1.51, H20 1.09
S4: C3 1.84, C5 1.74
C5: S4 1.74, C6 1.34, H21 1.09
C6: C5 1.34, C7 1.48, H22 1.08
C7: C6 1.48, F8 1.37, F9 1.36, H23 1.08
F8: C7 1.37
F9: C7 1.36
C10: C3 1.51, C11 1.39, C16 1.39
C11: C10 1.39, C12 1.38, H24 1.08
C12: C11 1.38, C13 1.40, H25 1.08
C13: C12 1.40, C14 1.51, C15 1.39
C14: C13 1.51, H26 1.10, H27 1.10, H28 1.08
C15: C13 1.39, C16 1.40, H29 1.08
C16: C10 1.39, C15 1.40, H30 1.08

Double bonds: C1=C2, C5=C6
Aromatic bonds: C10:C11, C10:C16, C11:C12, C12:C13, C13:C15, C15:C16

SMILES: C=C[C@H](S/C=C\C(F)F)c1ccc(C)cc1


atom x y z
C1 -1.33 0.26 3.55
O2 -0.63 -0.27 2.45
C3 -1.12 0.24 1.23
C4 -0.30 -0.31 0.09
C5 1.17 0.10 0.19
C6 1.98 -0.45 -0.97
C7 1.39 -0.05 -2.31
F8 1.51 1.34 -2.45
C9 -0.07 -0.41 -2.42
C10 -0.88 0.14 -1.25
H11 -1.21 1.34 3.60
H12 -0.92 -0.20 4.45
H13 -2.40 0.03 3.49
H14 -2.18 -0.02 1.10
H15 -1.05 1.34 1.23
H16 -0.36 -1.41 0.14
H17 1.22 1.19 0.18
H18 1.58 -0.24 1.14
H19 2.01 -1.54 -0.93
H20 3.02 -0.10 -0.92
H21 1.96 -0.49 -3.13
H22 -0.46 -0.04 -3.37
H23 -0.15 -1.51 -2.44
H24 -1.92 -0.18 -1.34
H25 -0.87 1.23 -1.30

Bonds of each atom but hydrogen, with their lengths:
C1: O2 1.41, H11 1.09, H12 1.09, H13 1.10
O2: C1 1.41, C3 1.41
C3: O2 1.41, C4 1.51, H14 1.10, H15 1.10
C4: C3 1.51, C5 1.53, C10 1.53, H16 1.10
C5: C4 1.53, C6 1.52, H17 1.09, H18 1.09
C6: C5 1.52, C7 1.52, H19 1.09, H20 1.10
C7: C6 1.52, F8 1.40, C9 1.51, H21 1.09
F8: C7 1.40
C9: C7 1.51, C10 1.53, H22 1.09, H23 1.10
C10: C4 1.53, C9 1.53, H24 1.09, H25 1.09

SMILES: COC[C@@H]1CC[C@H](F)CC1


atom x y z
C1 -3.33 1.94 -1.89
C2 -2.19 2.27 -0.93
C3 -1.13 1.19 -0.90
C4 -0.39 1.00 -2.22
O5 0.98 0.68 -1.91
C6 1.13 0.60 -0.54
O7 0.91 -0.78 -0.16
P8 1.48 -1.33 1.20
O9 2.69 -0.67 1.68
O10 0.24 -1.25 2.16
C11 0.43 -1.60 3.54
O12 1.60 -2.88 0.95
C13 2.74 -3.34 0.22
C14 0.03 1.47 0.06
H15 -2.96 1.84 -2.91
H16 -4.09 2.72 -1.89
H17 -3.81 1.00 -1.61
H18 -1.72 3.21 -1.22
H19 -2.59 2.41 0.07
H20 -1.59 0.24 -0.61
H21 -0.39 1.92 -2.81
H22 -0.80 0.19 -2.83
H23 2.14 0.86 -0.26
H24 -0.48 -1.33 4.05
H25 0.60 -2.67 3.63
H26 1.27 -1.05 3.95
H27 2.70 -2.98 -0.81
H28 2.70 -4.43 0.23
H29 3.66 -3.00 0.69
H30 -0.18 1.23 1.09
H31 0.34 2.51 -0.01

Bonds of each atom but hydrogen, with their lengths:
C1: C2 1.53, H15 1.09, H16 1.09, H17 1.09
C2: C1 1.53, C3 1.51, H18 1.09, H19 1.09
C3: C2 1.51, C4 1.53, C14 1.53, H20 1.09
C4: C3 1.53, O5 1.44, H21 1.09, H22 1.09
O5: C4 1.44, C6 1.38
C6: O5 1.38, O7 1.45, C14 1.53, H23 1.08
O7: C6 1.45, P8 1.57
P8: O7 1.57, O9 1.46, O10 1.57, O12 1.57
O9: P8 1.46
O10: P8 1.57, C11 1.44
C11: O10 1.44, H24 1.08, H25 1.09, H26 1.08
O12: P8 1.57, C13 1.43
C13: O12 1.43, H27 1.09, H28 1.09, H29 1.09
C14: C3 1.53, C6 1.53, H30 1.08, H31 1.09

Double bond: P8=O9

SMILES: CC[C@H]1CO[C@H](OP(=O)(OC)OC)C1